Electron affinities of radicals (calculated, gas phase, 298.15 K, ±0.02 eV)

| radical | anion | electron affinity (eV) |
| --- | --- | --- |
| C=CC1=Cc2cccc(C#N)c2[N]1 | C=Cc1cc2cccc(C#N)c2[n-]1 | 3.122 |
| C=CC1=Cc2cccc(C(C)(C)C)c2[N]1 | C=Cc1cc2cccc(C(C)(C)C)c2[n-]1 | 2.612 |
| C=CC1=Cc2cccc(C(C)C)c2[N]1 | C=Cc1cc2cccc(C(C)C)c2[n-]1 | 2.584 |
| C=Cc1cc2cccc(C([NH])=O)c2[nH]1 | C=Cc1cc2cccc(C([NH-])=O)c2[nH]1 | 3.436 |
| C=CC1=Cc2cccc(C(N)=O)c2[N]1 | C=Cc1cc2cccc(C(N)=O)c2[n-]1 | 3.020 |
| C=CC1=Cc2cccc(C)c2[N]1 | C=Cc1cc2cccc(C)c2[n-]1 | 2.527 |
| C=CC1=Cc2cccc(C3CC3)c2[N]1 | C=Cc1cc2cccc(C3CC3)c2[n-]1 | 2.567 |
| C=CC1=Cc2cccc(C=O)c2[N]1 | C=Cc1cc2cccc(C=O)c2[n-]1 | 2.964 |
| C=CC1=Cc2cccc(CC)c2[N]1 | C=Cc1cc2cccc(CC)c2[n-]1 | 2.554 |
| C=CC1=Cc2cccc(CN)c2[N]1 | C=Cc1cc2cccc(CN)c2[n-]1 | 2.716 |
| C=CC1=Cc2cccc(Cc3ccccc3)c2[N]1 | C=Cc1cc2cccc(Cc3ccccc3)c2[n-]1 | 2.677 |
| C=CC1=Cc2cccc(N(C)C)c2[N]1 | C=Cc1cc2cccc(N(C)C)c2[n-]1 | 2.425 |
| C=Cc1cc2cccc([NH])c2[nH]1 | C=Cc1cc2cccc([NH-])c2[nH]1 | 1.697 |
| C=CC1=Cc2cccc(N)c2[N]1 | C=Cc1cc2cccc(N)c2[n-]1 | 2.436 |